Conformers, calculated (isolated molecules, atoms numbered as in the SMILES, hydrogens last, machine-learned potential, ±0.4 kJ/mol)

CC(=O)C[C@@H](c1ccccc1)[S@@](C)=O

| conformer | shape | energy above the lowest (kJ/mol) |
| --- | --- | --- |
| 1 | C1-C2-C4-C5 -159°; C2-C4-C5-C6 70°; C4-C5-C6-C7 58°; C4-C5-S12-C13 -174° | 0.0 |
| 2 | C1-C2-C4-C5 165°; C2-C4-C5-C6 161°; C4-C5-C6-C7 52°; C4-C5-S12-C13 -175° | 0.6 |
| 3 | C1-C2-C4-C5 -171°; C2-C4-C5-C6 76°; C4-C5-C6-C7 -162°; C4-C5-S12-C13 -68° | 5.2 |
| 4 | C1-C2-C4-C5 51°; C2-C4-C5-C6 65°; C4-C5-C6-C7 13°; C4-C5-S12-C13 -66° | 5.7 |

CC(=O)C[C@@H](c1ccccc1)[S@](C)=O

| conformer | shape | energy above the lowest (kJ/mol) |
| --- | --- | --- |
| 1 | C1-C2-C4-C5 -166°; C2-C4-C5-C6 73°; C4-C5-C6-C7 63°; C4-C5-S12-C13 167° | 0.0 |
| 2 | C1-C2-C4-C5 140°; C2-C4-C5-C6 158°; C4-C5-C6-C7 55°; C4-C5-S12-C13 156° | 2.1 |
| 3 | C1-C2-C4-C5 151°; C2-C4-C5-C6 170°; C4-C5-C6-C7 56°; C4-C5-S12-C13 117° | 3.1 |
| 4 | C1-C2-C4-C5 52°; C2-C4-C5-C6 60°; C4-C5-C6-C7 -128°; C4-C5-S12-C13 171° | 7.2 |

CS(=O)(=O)c1c[nH]c(NN)c1

| conformer | shape | energy above the lowest (kJ/mol) |
| --- | --- | --- |
| 1 | C1-S2-C5-C6 -100°; N7-C8-N9-N10 -36°; C8-N9-N10-H18 152° | 0.0 |
| 2 | C1-S2-C5-C6 99°; N7-C8-N9-N10 -38°; C8-N9-N10-H18 153° | 1.5 |
| 3 | C1-S2-C5-C6 102°; N7-C8-N9-N10 91°; C8-N9-N10-H18 -89° | 4.8 |
| 4 | C1-S2-C5-C6 -100°; N7-C8-N9-N10 -174°; C8-N9-N10-H18 -81° | 5.8 |

Cc1cccc(S(=O)(=O)NC[N+](=O)[O-])c1

| conformer | shape | energy above the lowest (kJ/mol) |
| --- | --- | --- |
| 1 | C5-C6-S7-O8 159°; C6-S7-N10-C11 -67°; S7-N10-C11-N12 85°; N10-C11-N12-O13 29° | 0.0 |
| 2 | C5-C6-S7-O8 10°; C6-S7-N10-C11 89°; S7-N10-C11-N12 77°; N10-C11-N12-O13 24° | 10.7 |
| 3 | C5-C6-S7-O8 -170°; C6-S7-N10-C11 90°; S7-N10-C11-N12 77°; N10-C11-N12-O13 24° | 10.7 |
| 4 | C5-C6-S7-O8 -147°; C6-S7-N10-C11 -94°; S7-N10-C11-N12 -77°; N10-C11-N12-O13 160° | 10.7 |
| 5 | C5-C6-S7-O8 16°; C6-S7-N10-C11 66°; S7-N10-C11-N12 -166°; N10-C11-N12-O13 24° | 20.1 |

CCOC(=O)COC(F)(F)F

| conformer | shape | energy above the lowest (kJ/mol) |
| --- | --- | --- |
| 1 | C1-C2-O3-C4 82°; C2-O3-C4-O5 1°; O3-C4-C6-O7 176°; C4-C6-O7-C8 -94°; C6-O7-C8-F9 -68° | 0.0 |
| 2 | C1-C2-O3-C4 179°; C2-O3-C4-O5 -1°; O3-C4-C6-O7 175°; C4-C6-O7-C8 -94°; C6-O7-C8-F9 52° | 0.1 |
| 3 | C1-C2-O3-C4 -178°; C2-O3-C4-O5 2°; O3-C4-C6-O7 18°; C4-C6-O7-C8 88°; C6-O7-C8-F9 67° | 0.2 |
| 4 | C1-C2-O3-C4 83°; C2-O3-C4-O5 1°; O3-C4-C6-O7 -175°; C4-C6-O7-C8 94°; C6-O7-C8-F9 -51° | 0.3 |
| 5 | C1-C2-O3-C4 82°; C2-O3-C4-O5 1°; O3-C4-C6-O7 -178°; C4-C6-O7-C8 180°; C6-O7-C8-F9 60° | 1.0 |

C#C/C=C/Cc1ccc(C#N)cc1

| conformer | shape | energy above the lowest (kJ/mol) |
| --- | --- | --- |
| 1 | C3-C4-C5-C6 0°; C4-C5-C6-C7 89° | 0.0 |
| 2 | C3-C4-C5-C6 -119°; C4-C5-C6-C7 54° | 0.4 |